Calculated bonds broken and formed (gas phase, 298.15 K, bond dissociation enthalpies in kJ/mol, ±2 kJ/mol):

O=C(O)C1CCC(=O)C(C(=O)O)C1 + water (O) → O=C1CCC(C(=O)O)CC1O + formic acid (O=CO)
Broken: C-C in O=C(O)C1CCC(=O)C(C(=O)O)C1 343.5, O-H in water (O) 496.4
Formed: C-O in O=C1CCC(C(=O)O)CC1O 375.2, C-H in formic acid (O=CO) 411.6
ΔH = 839.9 - 786.8 = 53.1 kJ/mol

C=CCNC=Cc1ccc(Cl)cc1 + hydrogen peroxide (OO) → C=CCNO + OC=Cc1ccc(Cl)cc1
Broken: N-C in C=CCNC=Cc1ccc(Cl)cc1 421.0, O-O in hydrogen peroxide (OO) 209.5
Formed: N-O in C=CCNO 264.5, C-O in OC=Cc1ccc(Cl)cc1 456.7
ΔH = 630.5 - 721.2 = -90.7 kJ/mol